Computed geometry (gas phase, Å, at the energy minimum)

15
C4H8ClNO
Cl -2.41 -2.58 1.09
C -0.98 -0.81 -0.54
C 0.35 -0.14 -0.75
N -2.09 -0.06 0.08
H -1.73 0.81 0.45
H -0.83 -0.90 1.66
O 0.61 0.71 0.34
H 1.96 2.03 1.06
H 1.88 1.96 -0.72
H 0.33 0.44 -1.68
H -1.30 -1.45 -1.35
C 1.85 1.37 0.21
C -1.44 -1.14 0.81
H 2.67 0.66 0.19
H 1.14 -0.90 -0.84

Structure: COC[C@@H]1N[C@H]1Cl

25
C13H12
H -2.34 -0.31 1.23
C 1.47 0.86 0.14
C -2.47 -1.37 -0.61
H -0.56 -1.54 1.50
C 0.34 -0.98 1.28
C 2.69 0.41 0.70
H -3.08 0.59 -0.07
H 1.57 -2.26 2.45
H 2.35 2.51 -0.93
H -1.88 2.07 -1.37
C -0.95 1.72 -0.94
C 1.43 1.99 -0.71
C 0.24 2.41 -1.24
H -1.88 -2.78 -2.05
C 0.27 0.16 0.44
H 3.60 0.95 0.47
C 2.73 -0.69 1.52
H -3.38 -1.90 -0.38
H 0.21 3.28 -1.89
H 3.67 -1.02 1.94
C 1.54 -1.39 1.81
C -2.26 -0.09 0.16
H -0.72 -1.37 -1.79
C -1.64 -1.86 -1.53
C -0.96 0.62 -0.12

Structure: C=CCc1cccc2ccccc12

17
C6H9NO
N -0.90 1.96 3.00
H -1.47 2.54 -0.04
H -2.73 1.44 0.50
H -0.98 -0.34 -1.89
H 2.68 -0.79 0.22
H 0.25 -0.11 1.41
C -1.23 1.81 1.90
C -1.65 1.62 0.52
H 2.15 -0.22 -1.36
C 2.12 -1.07 -0.67
C -0.95 0.48 -0.16
C -0.03 -0.31 0.38
H 0.15 -1.73 -1.23
H 0.68 -2.31 0.32
O -1.42 0.39 -1.45
H 2.64 -1.91 -1.14
C 0.68 -1.43 -0.32

Structure: CC/C=C(\O)CC#N

27
C8H13F3N2O
C -0.01 0.78 -0.40
C -0.56 1.13 -1.78
C 0.39 -1.12 1.23
H -2.37 -0.47 0.82
O -3.66 -2.04 -0.35
H -0.03 -0.56 2.07
F -0.19 2.37 -2.16
C -1.78 -0.98 0.07
N -0.58 1.66 0.61
H -0.27 2.61 0.47
C 2.19 0.57 0.86
H -3.94 -2.71 -0.98
H 2.32 -1.52 0.38
C 1.51 1.00 -0.43
H 0.06 -1.31 -0.89
C 1.89 -0.89 1.16
H -1.59 1.67 0.55
H 3.27 0.73 0.77
C -0.32 -0.70 -0.06
H 2.36 -1.19 2.10
H 1.84 1.19 1.68
H 1.92 0.42 -1.27
N -2.30 -1.88 -0.67
F -1.90 1.11 -1.81
F -0.14 0.29 -2.73
H 0.17 -2.18 1.40
H 1.71 2.05 -0.64

Structure: N[C@@]1(C(F)(F)F)CCCC[C@H]1/C=N/O

20
C7H10O2S
C 0.12 3.56 -0.45
H -0.86 -3.55 1.28
O -0.25 2.92 -1.67
C 0.97 2.53 -1.05
H -1.54 -2.99 2.82
S -1.23 -1.16 1.36
H 1.95 0.87 -0.00
H -0.49 3.30 0.40
O 0.17 -3.19 -1.03
H -0.92 0.62 -1.03
C 0.04 -1.06 0.05
H -1.24 -1.85 -1.57
H 0.18 -2.76 2.49
C -0.01 0.31 -0.54
C -0.36 -2.11 -0.95
H 1.01 -1.29 0.47
H 1.86 2.86 -1.57
H 0.39 4.61 -0.55
C -0.81 -2.78 2.04
C 1.02 1.16 -0.48

Structure: CS[C@@H](C=O)/C=C/[C@@H]1CO1